Calculated geometry of FC(F)(F)[C@H]1CN[C@H]2CNO[C@@H]2C1, C7H11F3N2O (gas phase, Å, at the energy minimum)

Rotational constants (GHz): 1.646, 0.532, 0.478

24
C7H11F3N2O
H -1.06 0.50 -1.02
H 1.44 -0.68 1.79
H 0.31 -2.15 -2.94
H 0.92 2.01 -0.99
H -1.93 -1.86 -1.13
F -1.63 1.71 0.99
H 1.59 1.63 1.47
F -0.45 2.40 2.65
H 0.11 -0.01 2.73
H 1.95 0.62 -0.65
C 0.95 1.04 -0.50
C -0.87 -2.06 -1.29
C 0.47 -0.18 1.71
C 0.70 1.18 1.01
H 1.00 -1.61 -0.35
H -0.70 -3.14 -1.22
C -0.41 2.15 1.34
C -0.05 0.08 -1.09
H -1.39 -0.77 1.09
O 0.22 -0.28 -2.42
N -0.44 -1.11 1.04
C -0.03 -1.23 -0.34
N -0.47 -1.58 -2.63
F -0.24 3.33 0.72